# Reaction thermochemistry, calculated (gas phase, 298.15 K, ±0.6 kcal/mol)

reaction,reaction enthalpy (kcal/mol),ΔG (kcal/mol)
O=C(O)c1ccno1 + O → O=Cc1ccno1 + OO,85.8,84.5
COC(O)c1ccno1 → O=Cc1ccno1 + CO,10.5,-1.9
C=O + Cc1ccno1 → O=Cc1ccno1 + C,-6.1,-4.6
N#CC(O)c1ccno1 → O=Cc1ccno1 + C#N,10.1,-0.5
O=[N+]([O-])c1noc(S)c1[N+](=O)[O-] + O → O=[N+]([O-])c1cc(S)on1 + O[N+](=O)[O-],19.1,16.6
O=[N+]([O-])c1noc(S)c1Cl + Cl → O=[N+]([O-])c1cc(S)on1 + ClCl,21.5,20.3
Nc1cc(S)on1 + 2 O → O=[N+]([O-])c1cc(S)on1 + 3 [H][H],120.6,117.1
OB(O)c1oncc1Cl + Cl → OB(O)c1ccno1 + ClCl,23.9,23.4
OB(O)c1cc(Cl)no1 + Cl → OB(O)c1ccno1 + ClCl,25.9,25.5
O=[N+]([O-])c1cc(B(O)O)on1 + O → OB(O)c1ccno1 + O[N+](=O)[O-],21.1,19.9
O=[N+]([O-])c1cnoc1B(O)O + O → OB(O)c1ccno1 + O[N+](=O)[O-],25.3,23.3